Geometry, computed (isolated molecules, Å, at the energy minimum):

22
C8H13F
H -1.47 0.99 1.60
H 3.89 -0.60 -0.68
C 3.89 -0.79 0.39
H -2.23 2.36 -0.44
C 1.45 -0.96 0.12
H 4.54 -1.65 0.61
C 2.50 -1.02 0.90
C -1.87 0.09 1.13
C -1.84 0.23 -0.39
H -2.27 -0.67 -0.83
C 0.41 -0.89 -0.67
H -1.28 -0.75 1.47
H -0.42 0.56 -1.97
H 0.08 -1.80 -1.16
C -0.40 0.35 -0.90
C -2.66 1.43 -0.84
H 2.39 -1.24 1.95
F 4.45 0.31 1.03
H -3.68 1.36 -0.48
H -2.90 -0.04 1.48
H -2.68 1.52 -1.92
H 0.09 1.20 -0.41

Structure: CC(C)CC=C=CCF

32
C14H18
H 0.04 2.17 0.65
H -1.29 -2.59 2.20
C 0.33 1.62 -2.02
H 3.41 -0.92 -0.12
H -0.12 -4.75 2.53
C 1.75 -0.49 -1.39
H -3.55 2.05 -0.47
H -1.64 1.99 -2.73
H 3.33 -3.18 0.54
C -3.03 2.98 -0.72
C -1.15 1.72 -1.78
H -3.32 3.73 0.03
C 0.38 -3.94 2.02
C -0.28 -2.72 1.83
C 1.05 0.57 -1.72
H -1.04 3.71 -1.00
H -1.53 1.44 0.97
H 0.83 2.49 -2.44
C 2.35 -0.70 -0.02
H -0.15 -0.74 1.02
C 0.37 -1.68 1.18
H -1.54 0.75 -1.48
C 2.32 -3.05 0.90
C -1.03 2.36 0.65
H 1.88 -1.29 -2.12
C 1.67 -1.83 0.71
C 1.68 -4.10 1.55
H -1.24 3.13 1.39
H 2.19 -5.04 1.70
H -3.39 3.32 -1.69
H 2.25 0.22 0.55
C -1.52 2.77 -0.73

Structure: CC(C)CC=C=CCc1ccccc1

30
C14H15N
H -0.01 -0.32 3.79
C 0.37 -0.84 -4.13
H 0.05 2.01 0.78
C 0.61 -0.18 -1.83
C 0.65 -2.16 -3.78
H 0.27 2.07 3.23
N -0.11 -0.23 -6.60
C 0.35 0.15 -3.15
H 0.14 1.17 -3.42
C -1.78 1.69 3.70
C 1.14 -1.05 0.95
H -1.59 1.31 4.70
H -1.62 1.46 0.91
C 0.89 -1.50 -1.47
C 0.11 -0.51 -5.50
H -1.18 3.08 1.45
H 0.59 0.58 -1.07
C -0.56 1.51 2.80
C 1.17 -1.88 -0.07
H -2.05 2.75 3.78
H 1.98 0.30 2.26
H -2.64 1.16 3.29
H 0.67 -2.93 -4.54
C -0.84 2.05 1.40
H 1.13 -3.51 -2.19
H 1.40 -2.92 0.11
C -0.17 0.03 2.76
H -0.99 -0.55 2.35
C 0.91 -2.48 -2.46
C 1.08 -0.23 1.96

Structure: CC(C)CC=C=Cc1ccc(C#N)cc1

19
C7H10O2
H -0.09 -0.56 4.36
H -0.98 0.97 0.28
H -1.06 0.13 -3.74
H 1.42 0.01 -4.43
H -2.09 -0.29 0.77
H 1.06 1.61 -3.80
C -0.63 -0.93 -0.67
H -0.50 -1.99 -0.49
O 0.42 -1.39 1.92
C -0.24 -0.40 1.74
C -1.05 -0.09 0.51
H 1.37 0.22 3.72
C -0.22 0.06 -3.05
O -0.38 0.58 2.65
C 0.30 0.34 3.89
H 0.11 1.21 4.50
H 1.88 0.43 -2.78
C 1.11 0.56 -3.54
C -0.43 -0.44 -1.86

Structure: CC=C=CCC(=O)OC